Acidities, calculated (isolated molecules, 298.15 K, from a machine-learned potential, ±0.018 eV)

N#CCC=[N+]=[N-]

ion formed	atom	deprotonation enthalpy (eV)
N#C[CH-]C=[N+]=[N-]	C	15.507

[N-]=[N+]=CB(O)O

ion formed	atom	deprotonation enthalpy (eV)
[N-]=[N+]=CB([O-])O	O	15.195

[N-]=[N+]=CC(=O)O

ion formed	atom	deprotonation enthalpy (eV)
[N-]=[N+]=CC(=O)[O-]	O	14.686

[N-]=[N+]=CCC(=O)O

ion formed	atom	deprotonation enthalpy (eV)
[N-]=[N+]=CCC(=O)[O-]	O	14.599
[N-]=[N+]=C[CH-]C(=O)O	C	15.325